Computed geometry (isolated molecules, Å, at the energy minimum):

**C[C@@]1(S(N)(=O)=O)CCCOC1, C6H13NO3S**

24
C[C@@]1(S(N)(=O)=O)CCCOC1 C6H13NO3S
C -0.2689 1.5125 -0.7948
C -0.1139 0.0667 -0.3408
S -0.6841 -1.0228 -1.6455
N -2.2651 -0.5960 -1.8423
O -0.6761 -2.3644 -1.1474
O 0.0187 -0.6744 -2.8410
C 1.3544 -0.3099 -0.0822
C 1.8612 0.3693 1.1876
C 0.9094 0.1035 2.3389
O -0.4061 0.5298 2.0194
C -0.9282 -0.2045 0.9321
H -1.3113 1.7367 -1.0166
H 0.3342 1.7057 -1.6795
H 0.0494 2.1735 0.0077
H -2.4147 -0.1665 -2.7440
H -2.8671 -1.3926 -1.6911
H 1.9609 -0.0390 -0.9458
H 1.4206 -1.3931 0.0425
H 2.8534 -0.0101 1.4354
H 1.9517 1.4460 1.0405
H 0.8950 -0.9678 2.5771
H 1.1975 0.6530 3.2319
H -0.9125 -1.2761 1.1574
H -1.9581 0.1206 0.8004

Rotational constants (GHz): 1.853, 0.724, 0.696

**O=C(/C=C/C1CCC1)Cc1ccco1, C12H14O2**

28
O=C(/C=C/C1CCC1)Cc1ccco1 C12H14O2
O -2.3170 -0.2310 1.8009
C -1.8124 0.4679 0.9463
C -0.3688 0.4176 0.6134
C 0.4567 -0.4261 1.2428
C 1.9095 -0.5439 0.9867
C 2.4962 -1.9505 0.6934
C 3.7431 -1.5531 1.5103
C 2.8801 -0.4735 2.1955
C -2.6574 1.4570 0.1532
C -2.5602 1.2313 -1.3129
C -3.1995 0.3876 -2.1621
C -2.6245 0.6012 -3.4561
C -1.6788 1.5555 -3.2924
O -1.6224 1.9548 -1.9916
H -0.0034 1.0864 -0.1565
H 0.0306 -1.0772 2.0015
H 2.2235 0.1592 0.2138
H 2.6200 -2.2346 -0.3488
H 1.9164 -2.7162 1.2091
H 4.2069 -2.3108 2.1365
H 4.5025 -1.1025 0.8732
H 3.3286 0.4903 2.4240
H 2.3971 -0.8667 3.0904
H -2.3162 2.4690 0.3796
H -3.6862 1.3502 0.4872
H -3.9833 -0.2993 -1.8956
H -2.8837 0.1133 -4.3785
H -0.9974 2.0441 -3.9632

Rotational constants (GHz): 1.221, 0.311, 0.272

**O=C(/C=C\C1CCC1)Cc1ccco1, C12H14O2**

28
O=C(/C=C\C1CCC1)Cc1ccco1 C12H14O2
O 0.8865 -1.3609 -1.1405
C 0.0684 -1.3151 -0.2423
C -0.7986 -0.1465 0.0116
C -0.6393 1.0552 -0.5671
C 0.4012 1.4473 -1.5526
C 0.5959 2.9454 -1.8759
C 0.8339 2.5504 -3.3491
C 0.0949 1.2263 -3.0604
C -0.1359 -2.5202 0.6704
C -0.1982 -2.1691 2.1099
C -1.1437 -2.3135 3.0728
C -0.5941 -1.7473 4.2691
C 0.6396 -1.3006 3.9362
O 0.9006 -1.5475 2.6243
H -1.5990 -0.2862 0.7273
H -1.3578 1.8269 -0.3049
H 1.3513 0.9692 -1.3227
H -0.3460 3.4853 -1.7666
H 1.3806 3.4837 -1.3488
H 1.8903 2.3743 -3.5444
H 0.4310 3.2003 -4.1217
H 0.4649 0.3046 -3.5000
H -0.9740 1.3221 -3.2538
H 0.6696 -3.2228 0.4622
H -1.0812 -2.9928 0.3958
H -2.1089 -2.7715 2.9464
H -1.0539 -1.6851 5.2389
H 1.4221 -0.8119 4.4858

Rotational constants (GHz): 1.766, 0.304, 0.285